# Enthalpies of isomers, computed (isolated molecules, 298.15 K)

## C4H8ClNO (±0.014 eV)

isomer: enthalpy above the lowest of these (eV)
CC(=O)N[C@H](C)Cl: 0.000
CN(C=O)CCCl: 0.594
N[C@H](CCl)CC=O: 0.887
CC[C@H](CCl)N=O: 2.852
CCC[C@H](Cl)N=O: 2.896

## C3H7N3 (±0.013 eV)

N[C@H]1CCN=N1: 0.000
C[C@H]1CN=NN1: 0.297
CN1CCN=N1: 0.553

## C14H17Br (±0.011 eV)

C=C[C@H](Cc1ccccc1)C[C@H](Br)C=C: 0.000
C=C[C@H](Cc1ccccc1)C[C@@H](Br)C=C: 0.040

## C5H12BrN3O (±0.02 eV)

CN(C)CNC(=O)NCBr: 0.000
CN(C)CNC(=O)[C@H](N)Br: 0.231
CN(C)[C@H](N)C(=O)NCBr: 0.235

## C11H13NO4S (±0.03 eV)

CC(=O)CNS(=O)(=O)c1cccc(C(C)=O)c1: 0.000
C[C@H](Cc1ccc([N+](=O)[O-])cc1)OC(=O)CS: 2.007

## C9H12N4 (±0.01 eV)

c1cnc2c(n1)CCN[C@H]1CN[C@@H]21: 0.000
c1cnc2c(n1)CCN[C@H]1CN[C@H]21: 0.203